## Bond strengths, computed (isolated molecules, 298.15 K, some bonds left out, machine-learned potential, ±1.9 kJ/mol)

### CCC(Br)CCO

{"bond": "C-C", "radicals_formed": "[CH3] + [CH2]C(Br)CCO", "bond_dissociation_enthalpy_kj_per_mol": 367}
{"bond": "C-C", "radicals_formed": "[CH2]C + OCC[CH]Br", "bond_dissociation_enthalpy_kj_per_mol": 374}
{"bond": "C-Br", "radicals_formed": "CC[CH]CCO + [Br]", "bond_dissociation_enthalpy_kj_per_mol": 303}
{"bond": "C-C", "radicals_formed": "CC[CH]Br + [CH2]CO", "bond_dissociation_enthalpy_kj_per_mol": 377}
{"bond": "C-C", "radicals_formed": "[CH2]C(Br)CC + [CH2]O", "bond_dissociation_enthalpy_kj_per_mol": 356}
{"bond": "C-O", "radicals_formed": "[CH2]CC(Br)CC + [OH]", "bond_dissociation_enthalpy_kj_per_mol": 397}
{"bond": "C-H", "radicals_formed": "[CH2]CC(Br)CCO + [H]", "bond_dissociation_enthalpy_kj_per_mol": 426}
{"bond": "C-H", "radicals_formed": "C[CH]C(Br)CCO + [H]", "bond_dissociation_enthalpy_kj_per_mol": 400}
{"bond": "C-H", "radicals_formed": "CC[C](Br)CCO + [H]", "bond_dissociation_enthalpy_kj_per_mol": 407}
{"bond": "C-H", "radicals_formed": "CCC(Br)[CH]CO + [H]", "bond_dissociation_enthalpy_kj_per_mol": 404}
{"bond": "C-H", "radicals_formed": "CCC(Br)C[CH]O + [H]", "bond_dissociation_enthalpy_kj_per_mol": 402}
{"bond": "O-H", "radicals_formed": "CCC(Br)CC[O] + [H]", "bond_dissociation_enthalpy_kj_per_mol": 439}

### CS(=O)C(=O)C1CC1

{"bond": "C-S", "radicals_formed": "[CH3] + O=[S]C(=O)C1CC1", "bond_dissociation_enthalpy_kj_per_mol": 219}
{"bond": "C-S", "radicals_formed": "C[S]=O + O=[C]C1CC1", "bond_dissociation_enthalpy_kj_per_mol": 192}
{"bond": "C-H", "radicals_formed": "[CH2]S(=O)C(=O)C1CC1 + [H]", "bond_dissociation_enthalpy_kj_per_mol": 420}
{"bond": "C-H", "radicals_formed": "CS(=O)C(=O)[C]1CC1 + [H]", "bond_dissociation_enthalpy_kj_per_mol": 442}
{"bond": "C-H", "radicals_formed": "CS(=O)C(=O)C1[CH]C1 + [H]", "bond_dissociation_enthalpy_kj_per_mol": 459}